# Reaction enthalpies from bond strengths, calculated (isolated molecules, 298.15 K, bond dissociation enthalpies in kcal/mol, machine-learned potential, ±0.6 kcal/mol)

CC(C)(C)CC(=NO)[Si](C)(C)C + Cl → C[Si](C)(C)C(CCl)=NO + CC(C)C; broken C-C in CC(C)(C)CC(=NO)[Si](C)(C)C 71.7, Cl-H in Cl 103.0; formed C-Cl in C[Si](C)(C)C(CCl)=NO 68.7, C-H in CC(C)C 96.8; ΔH 174.7 - 165.5 = 9.2 kcal/mol